# Electron affinities of radicals, computed (gas phase, 298.15 K, from a machine-learned potential, ±2 kJ/mol)

radical	anion	electron affinity (kJ/mol)
C=CC(O)OC(=O)[CH]C=O	C=CC(O)OC(=O)[CH-]C=O	309
C=CC(O)OC(=O)[CH]CC#N	C=CC(O)OC(=O)[CH-]CC#N	257
C=CC(O)OC(=O)C[CH]C#N	C=CC(O)OC(=O)C[CH-]C#N	196
C=CC(O)OC(=O)[CH]CN	C=CC(O)OC(=O)[CH-]CN	215
C=CC(O)OC(=O)CC[NH]	C=CC(O)OC(=O)CC[NH-]	117